Conformers (computed, isolated molecules, atoms numbered as in the SMILES, hydrogens last, ±0.1 kcal/mol)

C=Cc1nc(C#N)cs1

| conformer | shape | relative energy (kcal/mol) |
| --- | --- | --- |
| 1 | C1-C2-C3-N4 -179° | 0.00 |
| 2 | C1-C2-C3-N4 -1° | 0.27 |

C#CCOCc1ccco1

| conformer | shape | relative energy (kcal/mol) |
| --- | --- | --- |
| 1 | C2-C3-O4-C5 -62°; C3-O4-C5-C6 -62°; O4-C5-C6-C7 108° | 0.00 |
| 2 | C2-C3-O4-C5 -65°; C3-O4-C5-C6 -62°; O4-C5-C6-C7 -76° | 0.88 |
| 3 | C2-C3-O4-C5 177°; C3-O4-C5-C6 66°; O4-C5-C6-C7 -109° | 1.79 |
| 4 | C2-C3-O4-C5 -66°; C3-O4-C5-C6 -176°; O4-C5-C6-C7 5° | 1.86 |
| 5 | C2-C3-O4-C5 180°; C3-O4-C5-C6 180°; O4-C5-C6-C7 0° | 2.94 |

N#Cc1ccc(C[C@H](F)c2ccncc2)cc1

| conformer | shape | relative energy (kcal/mol) |
| --- | --- | --- |
| 1 | C5-C6-C7-C8 -83°; C6-C7-C8-F9 65°; C7-C8-C10-C11 98° | 0.00 |
| 2 | C5-C6-C7-C8 -94°; C6-C7-C8-F9 -175°; C7-C8-C10-C11 -93° | 0.20 |
| 3 | C5-C6-C7-C8 -93°; C6-C7-C8-F9 -63°; C7-C8-C10-C11 102° | 0.90 |

CC#CC[C@](N)(O)C(C)(C)C

| conformer | shape | relative energy (kcal/mol) |
| --- | --- | --- |
| 1 | C3-C4-C5-N6 66°; C4-C5-N6-H17 -167°; C4-C5-O7-H19 51°; C4-C5-C8-C9 -174° | 0.00 |
| 2 | C3-C4-C5-N6 161°; C4-C5-N6-H17 -176°; C4-C5-O7-H19 -43°; C4-C5-C8-C9 -175° | 2.34 |
| 3 | C3-C4-C5-N6 45°; C4-C5-N6-H17 -46°; C4-C5-O7-H19 157°; C4-C5-C8-C9 168° | 2.47 |
| 4 | C3-C4-C5-N6 -58°; C4-C5-N6-H17 63°; C4-C5-O7-H19 168°; C4-C5-C8-C9 43° | 2.82 |
| 5 | C3-C4-C5-N6 52°; C4-C5-N6-H17 -55°; C4-C5-O7-H19 163°; C4-C5-C8-C9 176° | 3.31 |